**Calculated conformers (gas phase, atoms numbered as in the SMILES, hydrogens last, ±0.1 kcal/mol)**

N[C@H]1c2snnc2S[C@H]1S[C@H]1C[C@H](Cl)c2cc(Br)nc(S)c21

conformer: shape | ΔE (kcal/mol)
1: H23-N1-C2-C3 74°; S8-C9-S10-C11 -152°; C9-S10-C11-C12 77°; N19-C20-S21-H32 -1° | 0.00
2: H23-N1-C2-C3 -55°; S8-C9-S10-C11 -151°; C9-S10-C11-C12 84°; N19-C20-S21-H32 -4° | 0.04
3: H23-N1-C2-C3 179°; S8-C9-S10-C11 -78°; C9-S10-C11-C12 86°; N19-C20-S21-H32 -8° | 0.09
4: H23-N1-C2-C3 179°; S8-C9-S10-C11 -73°; C9-S10-C11-C12 -57°; N19-C20-S21-H32 -9° | 0.10
5: H23-N1-C2-C3 -175°; S8-C9-S10-C11 -113°; C9-S10-C11-C12 -66°; N19-C20-S21-H32 -5° | 0.86

N[C@H]1c2snnc2S[C@H]1S[C@H]1C[C@@H](Cl)c2cc(Br)nc(S)c21

1: H23-N1-C2-C3 166°; S8-C9-S10-C11 46°; C9-S10-C11-C12 94°; N19-C20-S21-H32 -9° | 0.00
2: H23-N1-C2-C3 -61°; S8-C9-S10-C11 -81°; C9-S10-C11-C12 134°; N19-C20-S21-H32 -12° | 0.14
3: H23-N1-C2-C3 -61°; S8-C9-S10-C11 -167°; C9-S10-C11-C12 -81°; N19-C20-S21-H32 -6° | 0.17
4: H23-N1-C2-C3 179°; S8-C9-S10-C11 -60°; C9-S10-C11-C12 -54°; N19-C20-S21-H32 -10° | 0.38
5: H23-N1-C2-C3 -172°; S8-C9-S10-C11 -148°; C9-S10-C11-C12 -173°; N19-C20-S21-H32 0° | 0.38

N[C@H]1c2snnc2S[C@@H]1S[C@H]1C[C@@H](Cl)c2cc(Br)nc(S)c21

1: H23-N1-C2-C3 178°; S8-C9-S10-C11 -57°; C9-S10-C11-C12 101°; N19-C20-S21-H32 -6° | 0.00
2: H23-N1-C2-C3 -178°; S8-C9-S10-C11 79°; C9-S10-C11-C12 -74°; N19-C20-S21-H32 -7° | 1.18
3: H23-N1-C2-C3 176°; S8-C9-S10-C11 -56°; C9-S10-C11-C12 105°; N19-C20-S21-H32 -11° | 1.28
4: H23-N1-C2-C3 178°; S8-C9-S10-C11 104°; C9-S10-C11-C12 -58°; N19-C20-S21-H32 -9° | 2.11
5: H23-N1-C2-C3 -61°; S8-C9-S10-C11 75°; C9-S10-C11-C12 76°; N19-C20-S21-H32 -7° | 2.16

N/C=C/[C@H]1NCc2[nH]nnc2[C@H]1CO

1: H15-N1-C2-C3 -151°; C2-C3-C4-N5 121°; C11-C12-C13-O14 64°; C12-C13-O14-H27 24°; hydrogen bond O14-H···N5 1.98 Å | 0.00
2: H15-N1-C2-C3 -149°; C2-C3-C4-N5 109°; C11-C12-C13-O14 -67°; C12-C13-O14-H27 58°; hydrogen bond O14-H···N10 2.14 Å | 0.67
3: H15-N1-C2-C3 -19°; C2-C3-C4-N5 122°; C11-C12-C13-O14 -64°; C12-C13-O14-H27 45°; hydrogen bond O14-H···N10 2.17 Å | 0.97
4: H15-N1-C2-C3 -151°; C2-C3-C4-N5 -21°; C11-C12-C13-O14 58°; C12-C13-O14-H27 33°; hydrogen bond O14-H···N5 2.00 Å | 1.68